## Geometry (calculated, gas phase, Å, at the energy minimum)

33
C14H16O3
C -1.938 -1.075 1.292
H 0.372 3.417 -1.863
C -0.510 -3.026 0.725
C 1.715 0.737 -0.289
H 1.266 -4.927 1.044
H -0.588 -0.111 -1.186
H 1.455 -0.266 0.027
H -2.962 2.370 -1.539
C -1.791 -2.382 1.032
H -2.123 1.406 1.897
O -0.920 -0.215 1.399
H 2.621 4.326 -1.398
C 1.105 2.809 -1.347
H -2.672 -3.003 1.038
O 0.561 -2.486 0.576
C 0.513 -5.075 0.274
O -0.681 -4.359 0.599
H 0.911 -4.736 -0.679
H -0.404 1.715 1.559
C 2.370 3.323 -1.084
C -1.285 1.162 1.240
H 4.295 2.941 -0.211
H -3.436 2.436 0.247
C -1.617 1.463 -0.192
H -2.929 -0.660 1.456
C 0.768 1.514 -0.956
C 3.311 2.544 -0.418
C -2.732 2.122 -0.512
H 3.707 0.642 0.496
C 2.980 1.253 -0.022
C -0.621 0.980 -1.215
H 0.220 -6.117 0.219
H -0.962 1.277 -2.207

Structure: C=C(CO/C=C\C(=O)OC)Cc1ccccc1

30
C13H13ClO3
C -3.281 0.375 0.497
C -0.911 -0.628 -2.150
H 0.012 -1.236 -3.996
C -1.852 -2.233 -3.657
H -4.221 0.109 0.037
H -0.319 1.233 -0.101
C -0.841 0.543 0.569
H -3.713 -3.116 -3.066
H 1.175 1.854 1.486
O 3.795 0.067 2.419
H -3.834 -1.839 -0.960
H 4.805 1.961 3.927
O 0.010 -0.570 0.838
C -2.107 0.041 -0.053
O 3.420 2.283 2.415
C -2.939 -2.408 -2.810
C -3.003 -1.678 -1.633
C 4.735 2.441 2.954
H 5.472 2.000 2.288
H -1.057 1.071 1.499
C 1.212 -0.282 1.347
Cl -1.762 -3.143 -5.126
C 1.709 0.930 1.635
H -3.321 0.946 1.414
C -0.832 -1.351 -3.333
H 4.887 3.510 3.042
H 1.801 -1.171 1.525
C -2.003 -0.763 -1.289
C 3.067 1.003 2.188
H -0.105 0.050 -1.906

Structure: C=C(CO/C=C/C(=O)OC)c1ccc(Cl)cc1

38
C13H24O
H 3.549 1.971 1.359
H -0.896 1.761 -1.126
H 2.581 -1.027 3.375
H -3.646 -0.758 -0.672
H 1.538 -2.236 1.657
H 0.216 0.379 0.728
H 3.535 -1.078 1.885
O -0.155 -2.299 0.588
H 3.837 0.177 3.086
H -2.092 1.149 0.023
H 2.077 2.035 0.385
H -1.769 -0.525 -3.945
H 0.924 0.854 3.756
C -1.973 0.018 -1.851
C -0.947 -0.981 -1.337
C 2.775 1.363 0.887
C 0.941 -0.243 1.240
H -2.515 1.050 -3.658
C -1.887 1.315 -1.034
H -3.474 -1.500 -2.267
C 0.141 -1.352 -2.012
H -2.620 2.033 -1.403
C -1.737 0.365 -3.318
H 0.365 -0.966 -2.994
H -0.775 0.856 -3.463
C 2.050 0.509 1.932
H 0.838 -2.055 -1.579
H 0.704 2.106 2.530
C 1.432 1.433 2.985
H -2.036 -2.316 -0.072
H 2.203 2.042 3.460
C 0.825 -1.571 1.193
H 3.242 0.733 0.130
H -4.116 0.139 -2.110
C 3.057 -0.416 2.607
H -1.572 -0.816 0.726
C -1.235 -1.583 0.022
C -3.385 -0.565 -1.712

Structure: C=C(CO/C=C/C(C)(C)C)C(C)(C)C

29
C10H15F3O
C -3.007 -1.138 -0.531
H 0.262 -0.821 0.674
F 4.713 3.059 -0.052
H 1.350 1.135 0.942
H -1.047 -2.925 -1.222
H -3.802 -1.866 -0.370
H -2.939 -2.328 1.932
H -3.383 -0.160 -0.229
H -2.098 -3.662 -0.004
H 1.339 3.383 -1.740
C -0.658 0.524 -0.649
C -0.631 -0.570 0.113
H -2.788 -1.111 -1.599
C -2.152 -1.592 1.764
H 1.946 0.195 -0.431
H -2.507 -0.621 2.110
F 3.699 2.081 1.576
O 0.345 1.429 -0.833
C -1.778 -1.536 0.280
F 4.427 0.925 -0.086
C 2.296 3.282 -1.254
H 3.056 4.026 -1.432
H -1.290 -1.874 2.370
H -1.522 0.816 -1.226
C 1.539 1.168 -0.136
C 3.847 2.092 0.241
H -0.433 -3.238 0.404
C -1.310 -2.925 -0.164
C 2.527 2.251 -0.448

Structure: C=C(CO/C=C/C(C)(C)C)C(F)(F)F

29
C10H15F3O
H -0.518 -1.849 -2.901
O -1.088 0.071 0.182
H -2.683 1.079 0.875
H -0.506 -1.555 1.336
H 1.152 -2.343 -0.152
H 0.650 2.138 2.975
H 2.452 -1.168 -3.335
F -2.271 0.401 4.195
H 0.700 1.345 1.296
C -0.304 -1.028 0.411
C 2.156 -1.600 -2.379
H 1.860 -2.636 -2.552
C -1.116 1.210 2.323
H 2.314 0.685 -0.874
C 0.150 1.588 2.192
F -1.216 2.262 4.439
F -3.023 2.191 3.267
C 1.464 0.644 -1.556
H 0.094 -0.387 -3.683
C -1.891 0.450 1.277
C -0.187 -0.825 -2.724
C 0.630 -1.441 -0.446
H -1.023 -0.260 -2.317
H 0.658 1.252 -1.147
H 3.026 -1.600 -1.721
H -2.362 -0.429 1.728
C -1.895 1.525 3.564
H 1.770 1.080 -2.508
C 1.007 -0.802 -1.765

Structure: C=C(CO/C=C\C(C)(C)C)C(F)(F)F